Tautomers, computed (gas phase, 298.15 K, ±0.016 eV)

tautomer A: tautomer B; ΔH (A to B) (eV); ΔG (A to B) (eV); B at equilibrium (%)
NC=CC=CCCO: N=CCC=CCCO; 0.060; 0.100; 2